**Computed bond lengths and angles (isolated molecules, atoms numbered as in the SMILES, hydrogens last)**

FC[P@H]Cc1ccncc1

bond	length (Å)
F1-C2	1.393
C2-P3	1.840
P3-C4	1.858
C4-C5	1.498
C5:C6	1.392
C6:C7	1.390
C7:N8	1.335
N8:C9	1.336
C9:C10	1.388
C10:C5	1.393

angle	value (degrees)
F1-C2-P3	113.4
C2-P3-C4	99.1
P3-C4-C5	110.1
C4-C5-C6	121.1
C4-C5-C10	121.6
C6-C5-C10	117.2
C5-C6-C7	119.2
C6-C7-N8	123.9
C7-N8-C9	116.5
N8-C9-C10	123.9
C9-C10-C5	119.2

C=CCC(=O)c1cccc(F)c1

bond	length (Å)
C1=C2	1.331
C2-C3	1.494
C3-C4	1.517
C4=O5	1.213
C4-C6	1.498
C6:C7	1.395
C7:C8	1.391
C8:C9	1.389
C9:C10	1.386
C10-F11	1.341
C10:C12	1.378
C12:C6	1.396

angle	value (degrees)
C1-C2-C3	123.5
C2-C3-C4	112.9
C3-C4-O5	121.5
C3-C4-C6	118.1
O5-C4-C6	120.4
C4-C6-C7	122.5
C4-C6-C12	117.5
C7-C6-C12	119.9
C6-C7-C8	120.1
C7-C8-C9	120.4
C8-C9-C10	118.4
C9-C10-F11	118.5
C9-C10-C12	122.5
F11-C10-C12	119.0

OCC[C@H](O)/C=C\B(O)O

bond	length (Å)
O1-C2	1.422
C2-C3	1.514
C3-C4	1.521
C4-O5	1.443
C4-C6	1.511
C6=C7	1.343
C7-B8	1.569
B8-O9	1.358
B8-O10	1.366

angle	value (degrees)
O1-C2-C3	109.0
C2-C3-C4	114.3
C3-C4-O5	109.4
C3-C4-C6	114.1
O5-C4-C6	110.6
C4-C6-C7	124.3
C6-C7-B8	127.3
C7-B8-O9	124.9
C7-B8-O10	116.4
O9-B8-O10	118.7

c1cc(CC2CC2)cc(C2CCC2)c1

bond	length (Å)
C1:C2	1.389
C2:C3	1.395
C3-C4	1.505
C4-C5	1.511
C5-C6	1.500
C6-C7	1.507
C3:C8	1.393
C8:C9	1.396
C9-C10	1.497
C10-C11	1.551
C11-C12	1.543
C12-C13	1.544
C9:C14	1.394
C14:C1	1.391
C7-C5	1.500
C13-C10	1.550

angle	value (degrees)
C2-C1-C14	120.1
C1-C2-C3	120.4
C2-C3-C4	120.6
C2-C3-C8	118.7
C4-C3-C8	120.7
C3-C4-C5	112.1
C4-C5-C6	119.4
C4-C5-C7	119.5
C6-C5-C7	60.3
C5-C6-C7	59.8
C6-C7-C5	59.8
C3-C8-C9	121.8
C8-C9-C10	120.9
C8-C9-C14	118.4

Nc1nc(CO)ns1

bond	length (Å)
N1-C2	1.360
C2:N3	1.307
N3:C4	1.366
C4-C5	1.497
C5-O6	1.405
C4:N7	1.308
N7:S8	1.661
S8:C2	1.731

angle	value (degrees)
N1-C2-N3	123.6
N1-C2-S8	124.2
N3-C2-S8	112.1
C2-N3-C4	108.2
N3-C4-C5	119.9
N3-C4-N7	120.3
C5-C4-N7	119.7
C4-C5-O6	112.5
C4-N7-S8	107.6
N7-S8-C2	91.8

CSc1ncc2c(n1)CC[C@H](B(O)O)[C@H]2COC1CCCCCC1

bond	length (Å)
C1-S2	1.797
S2-C3	1.754
C3:N4	1.341
N4:C5	1.326
C5:C6	1.397
C6:C7	1.391
C7:N8	1.345
C7-C9	1.502
C9-C10	1.525
C10-C11	1.535
C11-B12	1.581
B12-O13	1.366
B12-O14	1.368
C11-C15	1.535
C15-C16	1.527
C16-O17	1.411
O17-C18	1.429
C18-C19	1.522
C19-C20	1.530
C20-C21	1.528
C21-C22	1.525
C22-C23	1.527
C23-C24	1.530
N8:C3	1.326
C24-C18	1.528
C15-C6	1.507

angle	value (degrees)
C1-S2-C3	100.9
S2-C3-N4	113.3
S2-C3-N8	119.7
N4-C3-N8	127.0
C3-N4-C5	115.2
N4-C5-C6	123.6
C5-C6-C7	115.8
C5-C6-C15	121.5
C7-C6-C15	122.7
C6-C7-N8	121.7
C6-C7-C9	122.2
N8-C7-C9	116.1
C7-N8-C3	116.7
C7-C9-C10	113.3